**Conformers (calculated, gas phase, atoms numbered as in the SMILES, hydrogens last, from a machine-learned potential, ±0.1 kcal/mol)**

CC[C@@H](CN)[Si](C)(C)C:

conformer,shape,relative energy (kcal/mol)
1,C1-C2-C3-C4 -63°; C2-C3-C4-N5 -174°; C3-C4-N5-H18 63°; C2-C3-Si6-C7 30°,0.00
2,C1-C2-C3-C4 -63°; C2-C3-C4-N5 -56°; C3-C4-N5-H18 -63°; C2-C3-Si6-C7 -88°,0.61
3,C1-C2-C3-C4 169°; C2-C3-C4-N5 65°; C3-C4-N5-H18 61°; C2-C3-Si6-C7 -157°,1.16
4,C1-C2-C3-C4 147°; C2-C3-C4-N5 -67°; C3-C4-N5-H18 60°; C2-C3-Si6-C7 -71°,1.21
5,C1-C2-C3-C4 147°; C2-C3-C4-N5 -73°; C3-C4-N5-H18 62°; C2-C3-Si6-C7 -73°,1.56

C[C@@H](c1ccccc1)[C@@H]1CCCCCC[C@@H]1NN:

conformer,shape,relative energy (kcal/mol)
1,C1-C2-C3-C4 57°; C1-C2-C9-C10 177°; C15-C16-N17-N18 61°; C16-N17-N18-H43 -31°,0.00
2,C1-C2-C3-C4 -131°; C1-C2-C9-C10 -66°; C15-C16-N17-N18 168°; C16-N17-N18-H43 163°,0.86
3,C1-C2-C3-C4 -116°; C1-C2-C9-C10 179°; C15-C16-N17-N18 150°; C16-N17-N18-H43 157°,1.39
4,C1-C2-C3-C4 -124°; C1-C2-C9-C10 -63°; C15-C16-N17-N18 64°; C16-N17-N18-H43 -32°,1.73
5,C1-C2-C3-C4 66°; C1-C2-C9-C10 175°; C15-C16-N17-N18 53°; C16-N17-N18-H43 -84°,2.05

C[C@@H](c1ccccc1)[C@@H]1CCCCCC[C@H]1NN:

conformer,shape,relative energy (kcal/mol)
1,C1-C2-C3-C4 40°; C1-C2-C9-C10 -57°; C15-C16-N17-N18 -78°; C16-N17-N18-H43 -28°,0.00
2,C1-C2-C3-C4 35°; C1-C2-C9-C10 -71°; C15-C16-N17-N18 -60°; C16-N17-N18-H43 88°,0.91
3,C1-C2-C3-C4 -166°; C1-C2-C9-C10 73°; C15-C16-N17-N18 -76°; C16-N17-N18-H43 153°,1.21
4,C1-C2-C3-C4 60°; C1-C2-C9-C10 -46°; C15-C16-N17-N18 -74°; C16-N17-N18-H43 159°,1.36
5,C1-C2-C3-C4 -134°; C1-C2-C9-C10 -63°; C15-C16-N17-N18 -67°; C16-N17-N18-H43 33°,1.44

C[C@@H](c1ccccc1)[C@H]1CCCCCC[C@@H]1NN:

conformer,shape,relative energy (kcal/mol)
1,C1-C2-C3-C4 63°; C1-C2-C9-C10 57°; C15-C16-N17-N18 71°; C16-N17-N18-H43 -87°,0.00
2,C1-C2-C3-C4 64°; C1-C2-C9-C10 44°; C15-C16-N17-N18 -70°; C16-N17-N18-H43 -97°,0.58
3,C1-C2-C3-C4 -164°; C1-C2-C9-C10 -61°; C15-C16-N17-N18 -62°; C16-N17-N18-H43 -160°,0.58
4,C1-C2-C3-C4 -159°; C1-C2-C9-C10 -56°; C15-C16-N17-N18 68°; C16-N17-N18-H43 -31°,0.59
5,C1-C2-C3-C4 -112°; C1-C2-C9-C10 58°; C15-C16-N17-N18 171°; C16-N17-N18-H43 90°,1.27

C[C@@H](c1ccccc1)[C@H]1CCCCCC[C@H]1NN:

conformer,shape,relative energy (kcal/mol)
1,C1-C2-C3-C4 -116°; C1-C2-C9-C10 68°; C15-C16-N17-N18 -73°; C16-N17-N18-H43 158°,0.00
2,C1-C2-C3-C4 -111°; C1-C2-C9-C10 40°; C15-C16-N17-N18 -171°; C16-N17-N18-H43 -94°,2.27
3,C1-C2-C3-C4 -111°; C1-C2-C9-C10 62°; C15-C16-N17-N18 -165°; C16-N17-N18-H43 -88°,2.31
4,C1-C2-C3-C4 61°; C1-C2-C9-C10 59°; C15-C16-N17-N18 51°; C16-N17-N18-H43 155°,2.57
5,C1-C2-C3-C4 -136°; C1-C2-C9-C10 156°; C15-C16-N17-N18 -70°; C16-N17-N18-H43 87°,3.63

CC(=O)c1cc2ccc(S)cc2o1:

conformer,shape,relative energy (kcal/mol)
1,C1-C2-C4-C5 -179°; C8-C9-S10-H20 180°,0.00
2,C1-C2-C4-C5 -179°; C8-C9-S10-H20 3°,0.03
3,C1-C2-C4-C5 0°; C8-C9-S10-H20 -178°,1.22
4,C1-C2-C4-C5 1°; C8-C9-S10-H20 1°,1.38